**Enthalpies of isomers, calculated (gas phase, 298.15 K, ±1.2 kJ/mol)**

**C5H9NOS**

| isomer | enthalpy above the lowest of these (kJ/mol) |
| --- | --- |
| CN[C@@H]1S[C@@H]1C(C)=O | 0 |
| CN[C@@H]1S[C@H]1C(C)=O | 2 |

**C13H12N2O3**

| isomer | enthalpy above the lowest of these (kJ/mol) |
| --- | --- |
| COc1ccc([C@@H]2C(=O)NC(=O)[C@H]2CC#N)cc1 | 0 |
| COc1ccc([C@@H]2C(=O)NC(=O)[C@@H]2CC#N)cc1 | 2 |

**C15H13F3**

| isomer | enthalpy above the lowest of these (kJ/mol) |
| --- | --- |
| C#CC/C=C(/c1ccc(C(F)(F)F)cc1)C1CC1 | 0 |
| C#CC/C=C(\c1ccc(C(F)(F)F)cc1)C1CC1 | 1 |

**C17H28N3O3P**

| isomer | enthalpy above the lowest of these (kJ/mol) |
| --- | --- |
| COC(=O)n1ccc2c1[C@@](CN1CC[C@H](OC)C1)(P(C)C)NCC2 | 0 |
| COC(=O)n1ccc2c1[C@@](CN1CC[C@@H](OC)C1)(P(C)C)NCC2 | 0 |